## Conformers (computed, isolated molecules, atoms numbered as in the SMILES, hydrogens last, machine-learned potential, ±0.1 kcal/mol)

### N#Cc1nc(Nc2cccnc2)c(OCC[N+](=O)[O-])[nH]1

conformer	shape	relative energy (kcal/mol)
1	N4-C5-N6-C7 128°; C5-N6-C7-C8 -175°; C5-C13-O14-C15 -60°; C13-O14-C15-C16 -67°; O14-C15-C16-N17 -57°	0.00
2	N4-C5-N6-C7 -45°; C5-N6-C7-C8 24°; C5-C13-O14-C15 -92°; C13-O14-C15-C16 -68°; O14-C15-C16-N17 -56°; hydrogen bond N20-H···O19 2.12 Å	0.60
3	N4-C5-N6-C7 -129°; C5-N6-C7-C8 175°; C5-C13-O14-C15 64°; C13-O14-C15-C16 104°; O14-C15-C16-N17 -62°	1.06
4	N4-C5-N6-C7 0°; C5-N6-C7-C8 -4°; C5-C13-O14-C15 -93°; C13-O14-C15-C16 81°; O14-C15-C16-N17 63°; hydrogen bond N6-H···O18 2.08 Å	1.30
5	N4-C5-N6-C7 17°; C5-N6-C7-C8 -17°; C5-C13-O14-C15 -110°; C13-O14-C15-C16 -138°; O14-C15-C16-N17 65°; hydrogen bond N20-H···O19 2.16 Å	1.35

### N#Cc1nc(O)c2cc(C#C/C=N/O)sc2n1

conformer	shape	relative energy (kcal/mol)
1	N4-C5-O6-H18 0°; C12-N13-O14-H21 -180°	0.00
2	N4-C5-O6-H18 0°; C12-N13-O14-H21 180°	0.05
3	N4-C5-O6-H18 -179°; C12-N13-O14-H21 180°	5.52
4	N4-C5-O6-H18 -180°; C12-N13-O14-H21 -180°	5.68

### N#Cc1nc(O)c2cc(C#C/C=N\O)sc2n1

conformer	shape	relative energy (kcal/mol)
1	N4-C5-O6-H18 0°; C12-N13-O14-H21 180°	0.00
2	N4-C5-O6-H18 0°; C12-N13-O14-H21 -180°	0.00
3	N4-C5-O6-H18 179°; C12-N13-O14-H21 180°	5.51
4	N4-C5-O6-H18 180°; C12-N13-O14-H21 -180°	5.64

### N#Cc1nc(O)nc(NOCCO)n1

conformer	shape	relative energy (kcal/mol)
1	N4-C5-O6-H15 0°; N7-C8-N9-O10 -157°; C8-N9-O10-C11 -117°; N9-O10-C11-C12 70°; O10-C11-C12-O13 60°; hydrogen bond O13-H···N14 2.10 Å	0.00
2	N4-C5-O6-H15 0°; N7-C8-N9-O10 -22°; C8-N9-O10-C11 113°; N9-O10-C11-C12 -131°; O10-C11-C12-O13 70°; hydrogen bond O13-H···N7 2.05 Å	1.05
3	N4-C5-O6-H15 179°; N7-C8-N9-O10 -23°; C8-N9-O10-C11 109°; N9-O10-C11-C12 -141°; O10-C11-C12-O13 67°; hydrogen bond O13-H···N7 2.04 Å	1.59
4	N4-C5-O6-H15 0°; N7-C8-N9-O10 -160°; C8-N9-O10-C11 -112°; N9-O10-C11-C12 136°; O10-C11-C12-O13 -70°; hydrogen bond O13-H···N14 2.10 Å	1.71
5	N4-C5-O6-H15 0°; N7-C8-N9-O10 -23°; C8-N9-O10-C11 99°; N9-O10-C11-C12 178°; O10-C11-C12-O13 -65°	2.62